Geometry, calculated (gas phase, Å, at the energy minimum)

44
C11H23B2NO6S
H -0.9391 0.6455 1.7183
H -0.4791 -2.1427 -0.8118
H 4.3223 -0.7817 0.4185
H -4.8544 0.5796 -0.6624
H 0.3525 -3.2012 2.4836
C 3.1123 1.6121 1.3950
C 0.2970 -0.6209 0.4652
H -1.7928 -0.7044 0.9533
H -0.9435 -1.9938 2.5664
H 3.4247 1.9046 0.4038
C -3.0401 2.2208 -1.7385
C -3.1661 2.2504 0.7446
H -4.0509 2.6280 -1.7839
H -2.4745 3.0927 0.8045
C -1.3938 0.9258 -0.3937
O 2.5889 -1.7992 -0.8779
C 0.1262 -1.2393 -0.9270
C -1.0292 0.0588 0.8026
H 3.2971 2.3262 2.1841
H -3.6010 -0.4722 -1.3329
N 3.3231 0.1688 1.6771
B 1.4876 -1.6065 -1.6542
C -2.8635 1.3783 -0.4754
O 4.3076 -2.1497 -2.4541
H -2.8767 1.6233 -2.6359
C 1.9705 0.7007 1.5125
H -3.0934 1.6805 1.6716
B 3.9143 -1.7036 -1.2137
O 0.7423 -1.5401 1.4296
H 5.2419 -1.9967 -2.6026
H -3.8347 -0.3594 0.4177
H 1.3579 0.7403 2.4038
C -3.8404 0.2060 -0.5148
S -0.8561 -0.0283 -1.8747
H -0.7759 1.8257 -0.3711
O 1.4962 -1.7290 -3.0043
H -2.3358 3.0544 -1.7510
C -0.2086 -2.4675 1.9129
H -0.7309 -2.9806 1.1031
O 1.3091 0.3696 0.3511
H 3.5187 0.0136 2.6584
O 4.7976 -1.1667 -0.3486
H -4.1789 2.6497 0.6782
H 2.3716 -1.9718 -3.3274
SMILES: CO[C@]1(O[C@@H]2CN2)C[C@H](C(C)(C)C)S[C@H]1B(O)OB(O)O

44
C11H23B2NO6S
B 1.9398 -3.3207 -1.3403
H -1.5507 -0.5073 2.2446
C -3.5592 1.8946 -0.6208
O 0.1122 -0.8272 1.0217
C 2.3833 0.4521 2.1245
H -1.1075 2.4446 -1.3913
H -1.5056 1.2180 1.1432
H -2.7637 -0.4871 0.3989
H -4.5841 1.5788 -0.8192
C -2.5750 0.9125 -1.2584
S 0.0986 0.4431 -1.9201
H -0.7600 -2.0913 2.3098
O 1.1908 1.0747 1.8111
H -3.8611 0.6206 -2.9712
H 3.9255 0.5992 3.7015
H -3.4301 2.8977 -1.0312
H -0.0049 -0.6849 3.0939
C -0.6862 1.4468 0.4649
C -2.8247 0.8916 -2.7666
N 3.6199 1.0442 1.5930
C 0.4824 0.4894 0.7140
C 1.3155 0.3934 -0.5788
O 1.8258 -4.1119 -2.4494
C -2.8025 -0.4851 -0.6903
H 3.3705 1.9235 1.1519
O 3.4814 -1.0318 -0.2666
H 2.3482 -4.8392 -0.2281
C -1.1424 1.4258 -1.0005
H 3.7905 -0.2887 0.2766
H 2.3585 -0.6296 2.0987
H -3.7905 -0.8427 -0.9834
C 3.2820 1.1559 3.0382
H -2.0530 -1.1845 -1.0578
H -3.4339 1.9516 0.4609
H -2.6364 1.8722 -3.2078
O 2.2286 -3.8930 -0.1395
H 1.9330 1.2932 -0.6300
C -0.5890 -1.0219 2.2377
H 2.9569 2.1256 3.3854
O 1.7051 -1.9793 -1.4318
H 1.6099 -3.5953 -3.2259
H -0.3308 2.4416 0.7255
B 2.2163 -0.9328 -0.7235
H -2.1835 0.1633 -3.2635
SMILES: CO[C@]1(O[C@@H]2CN2)C[C@H](C(C)(C)C)S[C@@H]1B(O)OB(O)O

27
C7H11NO7S
O -1.1599 -1.8581 0.4497
H -3.1090 0.3219 1.4565
H -1.5541 -0.0428 -0.3637
H 0.3263 -1.2770 -1.2344
O 2.1058 0.7157 0.6318
S 0.3088 1.8012 -1.0723
C 0.9278 0.4008 0.0056
H 1.9974 -1.3611 -0.6067
H 1.6025 1.6720 -3.1405
O -0.6049 1.5201 -4.1265
H 1.6942 2.6997 1.0660
N -0.1653 0.6104 -3.4455
H 1.3868 1.5476 2.3941
O -0.5851 -0.5295 -3.3987
C -1.6052 -2.3913 1.6838
C 2.0420 1.7914 1.5612
H -1.7234 0.2134 2.5791
O 1.7472 -0.0932 -2.1694
O -2.6668 -1.5717 2.0791
O -0.0161 0.1022 0.9939
C 1.2217 -0.7111 -0.9986
C -1.2459 -0.4662 0.5902
H 3.0566 1.9362 1.9149
C 1.0119 0.9933 -2.5349
H -0.7917 -2.3585 2.4174
C -2.2404 -0.2623 1.7436
H -1.9614 -3.4028 1.5243
SMILES: CO[C@]1(O[C@@H]2COCO2)CO[C@@H]([N+](=O)[O-])S1

22
C7H12O3
H 2.8980 -1.8530 -0.6144
H -0.3382 1.1083 1.4501
H 0.0238 -0.3952 -2.0881
C -0.7288 -0.2922 -1.3094
H 1.3290 0.9997 0.8830
H 0.7497 2.0022 -1.2256
H -1.5045 -1.0390 -1.4568
H -0.2485 -0.5304 2.7051
H -2.1478 1.2081 -0.6815
C -0.0936 1.8780 -0.5488
C 0.2889 0.9158 0.5802
C -0.5570 -1.4362 2.1813
H -0.3832 2.8576 -0.1734
C 2.1644 -1.0433 -0.6798
H -1.4360 1.5492 -2.2591
O -0.9901 -1.1588 0.8590
O 1.0712 -1.3977 -0.0095
C -1.2293 1.1493 -1.2683
O 2.3485 -0.0137 -1.2715
C -0.0719 -0.4927 0.0553
H 0.2666 -2.1480 2.1796
H -1.4112 -1.8682 2.6926
SMILES: COC1(OC=O)CCCC1

39
C11H17BrF3NO5S
O 0.5997 0.7405 -2.0392
C 1.7239 -1.2693 -1.9278
H 0.2746 -3.0063 -0.5161
H -1.9372 2.7768 0.1394
C 0.5880 1.3610 0.7795
C -3.4160 -1.1693 -0.2709
H 3.6432 -0.2245 3.1435
S 2.3061 -0.7576 1.3118
C 0.8627 -0.2744 -1.1007
H -1.3227 1.3049 1.7816
H 0.0856 -2.2004 1.0376
H 2.3129 0.9377 3.0638
O -2.5149 -0.6255 0.6490
C -1.3791 0.0002 0.0888
H -0.3894 -0.1677 1.9590
H -3.3386 1.6928 0.3109
O -1.7987 0.9597 -0.8749
H -0.9506 -1.1596 -1.6484
F 2.3657 -2.1647 -1.1779
H -3.0296 2.5175 -1.2342
C -2.5677 2.0490 -0.3710
H -4.2168 -0.4746 -0.5073
C 1.5848 0.4043 0.1240
C -0.3425 -2.3120 0.0454
O 2.5679 2.4764 -0.4976
H -1.3273 -2.7587 0.1580
F 0.9259 -1.9557 -2.7599
Br -4.2695 -2.7022 0.5459
H -2.9368 -1.5263 -1.1764
N 2.7507 1.2726 -0.4317
C -0.4699 -0.9763 -0.6866
H 0.3236 2.1268 0.0542
C 3.0501 0.3972 2.4768
H 3.7187 1.0872 1.9651
O 3.7821 0.7033 -0.7264
H -0.2979 1.0628 -1.8727
C -0.6504 0.6257 1.2602
F 2.6164 -0.6477 -2.6790
H 1.0727 1.8768 1.6042
SMILES: CO[C@]1(OCBr)CC[C@](SC)([N+](=O)[O-])[C@@](O)(C(F)(F)F)[C@H]1C